## Enthalpies of isomers (computed, gas phase, 298.15 K)

### C8H13F2NOS (±1 kJ/mol)

isomer: enthalpy above the lowest of these (kJ/mol)
O[C@H]([C@H]1S[C@H]1C(F)F)[C@@H]1CCCN1: 5
O[C@H]([C@H]1S[C@H]1C(F)F)[C@H]1CCCN1: 4
O[C@H]([C@H]1S[C@@H]1C(F)F)[C@@H]1CCCN1: 0
O[C@H]([C@@H]1S[C@H]1C(F)F)[C@H]1CCCN1: 0

### C10H7F4NO (±3 kJ/mol)

N#Cc1ccc(C[C@H](F)OC(F)(F)F)cc1: 0
O=C(CF)/N=C/c1ccc(C(F)(F)F)cc1: 48
O=C1N[C@H](C(F)(F)F)[C@H]1c1ccc(F)cc1: 20

### C12H12O2 (±1 kJ/mol)

C=C/C=C(/Oc1ccccc1)C(C)=O: 9
C=C/C=C(\Oc1ccccc1)C(C)=O: 0

### C12H18BrN3O (±1.1 kJ/mol)

C[C@H](CBr)[C@@H](O)c1c(N)nnc2c1CCCC2: 0
C[C@H](CBr)[C@H](O)c1c(N)nnc2c1CCCC2: 7